Calculated positions (Å) and forces (eV/Å, ±0.009), distorted molecules. Atoms in the order of the SMILES, hydrogens last

# O=C(O)[C@H]1C[C@H]1/C=C\F

Energy above the relaxed shape: 2.977 eV

atom x y z Fx Fy Fz
O1 -0.764 1.606 -1.306 2.972 2.073 -0.433
C2 -1.299 0.722 -0.774 -6.413 -0.264 -2.072
O3 -2.804 0.971 -0.675 4.058 -11.957 5.294
C4 -0.889 -0.676 -0.618 -1.017 3.265 -0.455
C5 0.403 -1.058 -1.253 -0.558 -1.568 -0.347
C6 0.294 -0.719 0.157 4.040 -3.345 5.049
C7 1.069 0.337 0.805 -3.124 2.691 -7.887
C8 1.679 0.352 1.872 3.698 3.138 8.055
F9 1.559 -0.629 2.741 0.261 -1.668 1.094
H10 -2.935 1.722 -0.996 -1.288 10.169 -4.273
H11 -1.604 -1.363 -0.362 -1.680 -1.404 0.110
H12 0.930 -0.439 -1.895 0.440 1.538 -0.956
H13 0.406 -2.072 -1.603 0.197 -0.426 0.366
H14 0.393 -1.543 0.928 -0.645 0.304 -1.418
H15 1.151 1.269 0.234 0.103 -0.217 0.150
H16 2.175 1.289 2.477 -1.046 -2.328 -2.277

# OB(O)C[C@H](Cl)c1ccccc1

Energy above the relaxed shape: 8.935 eV

atom x y z Fx Fy Fz
O1 -0.603 3.865 0.110 -0.243 -0.508 -0.042
B2 -0.437 2.491 0.047 -0.075 0.293 2.968
O3 -0.974 1.829 1.282 1.375 -1.974 -4.009
C4 0.568 1.869 -1.046 -2.258 -4.984 5.605
C5 1.256 0.444 -0.504 5.048 5.911 3.396
Cl6 2.459 -0.025 -1.661 0.685 -0.735 -1.498
C7 0.525 -0.646 0.061 0.158 6.892 -11.497
C8 0.703 -1.215 1.109 -1.708 -5.285 9.923
C9 -0.371 -2.109 1.380 6.482 -1.502 10.352
C10 -1.062 -2.927 0.681 3.642 9.810 -10.344
C11 -1.339 -2.167 -0.617 2.421 0.818 -0.813
C12 -0.321 -0.923 -0.912 -8.463 -9.129 1.561
H13 -0.204 4.498 -0.509 -0.190 -1.062 0.237
H14 -0.887 0.789 1.126 -0.314 3.416 0.607
H15 0.082 1.553 -1.862 -1.730 -0.662 -3.376
H16 1.248 2.561 -1.207 3.552 2.828 -1.053
H17 2.017 0.693 0.400 -1.697 0.443 -1.715
H18 1.316 -0.864 1.898 0.588 0.086 0.506
H19 -0.156 -2.565 2.668 -0.953 1.318 -3.543
H20 -1.686 -3.498 0.927 -8.473 -8.803 4.006
H21 -2.157 -2.512 -1.403 1.951 0.808 1.693
H22 -0.523 -0.675 -1.862 0.201 2.023 -2.963